## Calculated bonds broken and formed (isolated molecules, 298.15 K, bond dissociation enthalpies in kJ/mol, ±3 kJ/mol)

CCc1cccc(C(=O)O)c1-c1ccccc1 + C → Cc1cccc(C(=O)O)c1-c1ccccc1 + CC: ΔH 11 kJ/mol
  broken: C-C in CCc1cccc(C(=O)O)c1-c1ccccc1 427, C-H in C 438
  formed: C-C in Cc1cccc(C(=O)O)c1-c1ccccc1 431, C-H in CC 423

COC(=O)c1cc(OC(C)=O)nc(C(=O)OC)n1 + Br → CC(=O)Br + COC(=O)c1cc(O)nc(C(=O)OC)n1: ΔH -4 kJ/mol
  broken: C-O in COC(=O)c1cc(OC(C)=O)nc(C(=O)OC)n1 365, Br-H in Br 365
  formed: C-Br in CC(=O)Br 290, O-H in COC(=O)c1cc(O)nc(C(=O)OC)n1 444